Computed electron affinities of radicals (gas phase, 298.15 K, machine-learned potential, ±0.5 kcal/mol)

radical: anion; electron affinity (kcal/mol)
- [O]N=Cc1nncs1: [O-]N=Cc1nncs1; 61.6